Bond dissociation enthalpies (computed, gas phase, 298.15 K, ±2 kJ/mol):

C=COC(C=CC(=C)C)c1ccncc1:

{"bond": "C-C", "radicals_formed": "[CH]=CC(OC=C)c1ccncc1 + C=[C]C", "bond_dissociation_enthalpy_kj_per_mol": 479.0}
{"bond": "C-H", "radicals_formed": "[CH]=COC(C=CC(=C)C)c1ccncc1 + hydrogen atom, [H]", "bond_dissociation_enthalpy_kj_per_mol": 476.3}
{"bond": "C-H", "radicals_formed": "C=COC(C=CC(=C)C)c1[c]cncc1 + hydrogen atom, [H]", "bond_dissociation_enthalpy_kj_per_mol": 473.6}
{"bond": "C-H", "radicals_formed": "[CH]=C(C)C=CC(OC=C)c1ccncc1 + hydrogen atom, [H]", "bond_dissociation_enthalpy_kj_per_mol": 472.7}
{"bond": "C-H", "radicals_formed": "C=COC([C]=CC(=C)C)c1ccncc1 + hydrogen atom, [H]", "bond_dissociation_enthalpy_kj_per_mol": 460.5}
{"bond": "C-H", "radicals_formed": "C=[C]OC(C=CC(=C)C)c1ccncc1 + hydrogen atom, [H]", "bond_dissociation_enthalpy_kj_per_mol": 458.5}
{"bond": "C-H", "radicals_formed": "C=COC(C=CC(=C)C)c1c[c]ncc1 + hydrogen atom, [H]", "bond_dissociation_enthalpy_kj_per_mol": 449.6}
{"bond": "C-H", "radicals_formed": "C=COC(C=[C]C(=C)C)c1ccncc1 + hydrogen atom, [H]", "bond_dissociation_enthalpy_kj_per_mol": 433.1}
{"bond": "C-O", "radicals_formed": "vinyl radical, [CH]=C + C=C(C)C=CC([O])c1ccncc1", "bond_dissociation_enthalpy_kj_per_mol": 424.1}
{"bond": "C-C", "radicals_formed": "C=[C]C=CC(OC=C)c1ccncc1 + methyl radical, [CH3]", "bond_dissociation_enthalpy_kj_per_mol": 385.4}
{"bond": "C-H", "radicals_formed": "[CH2]C(=C)C=CC(OC=C)c1ccncc1 + hydrogen atom, [H]", "bond_dissociation_enthalpy_kj_per_mol": 380.6}
{"bond": "C-C", "radicals_formed": "C=CO[CH]c1ccncc1 + [CH]=CC(=C)C", "bond_dissociation_enthalpy_kj_per_mol": 365.2}
{"bond": "C-C", "radicals_formed": "C=CO[CH]C=CC(=C)C + [c]1ccncc1", "bond_dissociation_enthalpy_kj_per_mol": 341.3}
{"bond": "C-H", "radicals_formed": "C=CO[C](C=CC(=C)C)c1ccncc1 + hydrogen atom, [H]", "bond_dissociation_enthalpy_kj_per_mol": 308.6}
{"bond": "C-O", "radicals_formed": "C=C[O] + C=C(C)C=C[CH]c1ccncc1", "bond_dissociation_enthalpy_kj_per_mol": 168.9}

O=C(CS)OCC(F)(F)F:

{"bond": "C-F", "radicals_formed": "O=C(CS)OC[C](F)F + fluorine atom, [F]", "bond_dissociation_enthalpy_kj_per_mol": 531.6}
{"bond": "C-H", "radicals_formed": "O=C(CS)O[CH]C(F)(F)F + hydrogen atom, [H]", "bond_dissociation_enthalpy_kj_per_mol": 418.7}
{"bond": "C-O", "radicals_formed": "O=[C]CS + [O]CC(F)(F)F", "bond_dissociation_enthalpy_kj_per_mol": 412.8}
{"bond": "C-C", "radicals_formed": "[CH2]OC(=O)CS + F[C](F)F", "bond_dissociation_enthalpy_kj_per_mol": 402.7}
{"bond": "S-H", "radicals_formed": "O=C(C[S])OCC(F)(F)F + hydrogen atom, [H]", "bond_dissociation_enthalpy_kj_per_mol": 367.6}
{"bond": "C-O", "radicals_formed": "[O]C(=O)CS + [CH2]C(F)(F)F", "bond_dissociation_enthalpy_kj_per_mol": 366.6}
{"bond": "C-C", "radicals_formed": "O=[C]OCC(F)(F)F + [CH2]S", "bond_dissociation_enthalpy_kj_per_mol": 362.9}
{"bond": "C-H", "radicals_formed": "O=C([CH]S)OCC(F)(F)F + hydrogen atom, [H]", "bond_dissociation_enthalpy_kj_per_mol": 350.3}
{"bond": "C-S", "radicals_formed": "[CH2]C(=O)OCC(F)(F)F + sulfanyl radical, [SH]", "bond_dissociation_enthalpy_kj_per_mol": 288.7}

C#CCNC(=O)CC=C:

{"bond": "C-H", "radicals_formed": "[C]#CCNC(=O)CC=C + hydrogen atom, [H]", "bond_dissociation_enthalpy_kj_per_mol": 559.5}
{"bond": "C-C", "radicals_formed": "[C]#C + [CH2]NC(=O)CC=C", "bond_dissociation_enthalpy_kj_per_mol": 485.7}
{"bond": "C-H", "radicals_formed": "[CH]=CCC(=O)NCC#C + hydrogen atom, [H]", "bond_dissociation_enthalpy_kj_per_mol": 466.1}
{"bond": "N-H", "radicals_formed": "C#CC[N]C(=O)CC=C + hydrogen atom, [H]", "bond_dissociation_enthalpy_kj_per_mol": 457.1}
{"bond": "C-H", "radicals_formed": "C#CCNC(=O)C[C]=C + hydrogen atom, [H]", "bond_dissociation_enthalpy_kj_per_mol": 452.5}
{"bond": "C-C", "radicals_formed": "C#CCNC([CH2])=O + vinyl radical, [CH]=C", "bond_dissociation_enthalpy_kj_per_mol": 407.5}
{"bond": "C-N", "radicals_formed": "C#CC[NH] + C=CC[C]=O", "bond_dissociation_enthalpy_kj_per_mol": 407.1}
{"bond": "C-N", "radicals_formed": "C#C[CH2] + C=CCC([NH])=O", "bond_dissociation_enthalpy_kj_per_mol": 351.6}
{"bond": "C-H", "radicals_formed": "C#CCNC(=O)[CH]C=C + hydrogen atom, [H]", "bond_dissociation_enthalpy_kj_per_mol": 344.9}
{"bond": "C-H", "radicals_formed": "C#C[CH]NC(=O)CC=C + hydrogen atom, [H]", "bond_dissociation_enthalpy_kj_per_mol": 343.3}
{"bond": "C-C", "radicals_formed": "C#CCN[C]=O + allyl radical, [CH2]C=C", "bond_dissociation_enthalpy_kj_per_mol": 309.1}

COc1cccc(-c2ccccc2)c1:

{"bond": "C-C", "radicals_formed": "COc1c[c]ccc1 + phenyl radical, [c]1ccccc1", "bond_dissociation_enthalpy_kj_per_mol": 492.6}
{"bond": "C-H", "radicals_formed": "COc1cc[c]c(-c2ccccc2)c1 + hydrogen atom, [H]", "bond_dissociation_enthalpy_kj_per_mol": 475.1}
{"bond": "C-H", "radicals_formed": "COc1cccc(-c2cc[c]cc2)c1 + hydrogen atom, [H]", "bond_dissociation_enthalpy_kj_per_mol": 472.6}
{"bond": "C-H", "radicals_formed": "COc1[c]ccc(-c2ccccc2)c1 + hydrogen atom, [H]", "bond_dissociation_enthalpy_kj_per_mol": 472.4}
{"bond": "C-H", "radicals_formed": "COc1cccc(-c2c[c]ccc2)c1 + hydrogen atom, [H]", "bond_dissociation_enthalpy_kj_per_mol": 470.8}
{"bond": "C-H", "radicals_formed": "COc1[c]c(-c2ccccc2)ccc1 + hydrogen atom, [H]", "bond_dissociation_enthalpy_kj_per_mol": 470.5}
{"bond": "C-H", "radicals_formed": "COc1c[c]cc(-c2ccccc2)c1 + hydrogen atom, [H]", "bond_dissociation_enthalpy_kj_per_mol": 470.5}
{"bond": "C-H", "radicals_formed": "COc1cccc(-c2[c]cccc2)c1 + hydrogen atom, [H]", "bond_dissociation_enthalpy_kj_per_mol": 470.0}
{"bond": "C-O", "radicals_formed": "methoxy radical, C[O] + [c]1cccc(-c2ccccc2)c1", "bond_dissociation_enthalpy_kj_per_mol": 425.8}
{"bond": "C-H", "radicals_formed": "[CH2]Oc1cccc(-c2ccccc2)c1 + hydrogen atom, [H]", "bond_dissociation_enthalpy_kj_per_mol": 408.3}
{"bond": "C-O", "radicals_formed": "methyl radical, [CH3] + [O]c1cccc(-c2ccccc2)c1", "bond_dissociation_enthalpy_kj_per_mol": 273.0}

ON=Cc1cn[nH]n1:

{"bond": "C-H", "radicals_formed": "ON=Cc1[c]n[nH]n1 + hydrogen atom, [H]", "bond_dissociation_enthalpy_kj_per_mol": 505.6}
{"bond": "C-C", "radicals_formed": "[CH]=NO + [c]1cn[nH]n1", "bond_dissociation_enthalpy_kj_per_mol": 499.8}
{"bond": "C-H", "radicals_formed": "ON=[C]c1cn[nH]n1 + hydrogen atom, [H]", "bond_dissociation_enthalpy_kj_per_mol": 447.7}
{"bond": "N-H", "radicals_formed": "ON=CC1=N[N]N=C1 + hydrogen atom, [H]", "bond_dissociation_enthalpy_kj_per_mol": 439.2}
{"bond": "O-H", "radicals_formed": "[O]N=Cc1cn[nH]n1 + hydrogen atom, [H]", "bond_dissociation_enthalpy_kj_per_mol": 350.7}
{"bond": "N-O", "radicals_formed": "hydroxyl radical, [OH] + [N]=Cc1cn[nH]n1", "bond_dissociation_enthalpy_kj_per_mol": 266.7}

CNC(=Nc1cccc(C(N)=O)c1)c1cncs1:

{"bond": "C-H", "radicals_formed": "CNC(=Nc1cccc(C(N)=O)c1)c1[c]ncs1 + hydrogen atom, [H]", "bond_dissociation_enthalpy_kj_per_mol": 479.5}
{"bond": "C-H", "radicals_formed": "CNC(=Nc1[c]ccc(C(N)=O)c1)c1cncs1 + hydrogen atom, [H]", "bond_dissociation_enthalpy_kj_per_mol": 477.1}
{"bond": "C-H", "radicals_formed": "CNC(=Nc1c[c]cc(C(N)=O)c1)c1cncs1 + hydrogen atom, [H]", "bond_dissociation_enthalpy_kj_per_mol": 471.2}
{"bond": "C-H", "radicals_formed": "CNC(=Nc1cc[c]c(C(N)=O)c1)c1cncs1 + hydrogen atom, [H]", "bond_dissociation_enthalpy_kj_per_mol": 466.6}
{"bond": "C-H", "radicals_formed": "CNC(=Nc1cccc(C(N)=O)c1)c1cn[c]s1 + hydrogen atom, [H]", "bond_dissociation_enthalpy_kj_per_mol": 466.1}
{"bond": "N-H", "radicals_formed": "CNC(=Nc1cccc(C([NH])=O)c1)c1cncs1 + hydrogen atom, [H]", "bond_dissociation_enthalpy_kj_per_mol": 462.0}
{"bond": "C-H", "radicals_formed": "CNC(=Nc1[c]c(C(N)=O)ccc1)c1cncs1 + hydrogen atom, [H]", "bond_dissociation_enthalpy_kj_per_mol": 461.6}
{"bond": "C-C", "radicals_formed": "CN[C]=Nc1cccc(C(N)=O)c1 + [c]1cncs1", "bond_dissociation_enthalpy_kj_per_mol": 459.2}
{"bond": "C-C", "radicals_formed": "CNC(=Nc1c[c]ccc1)c1cncs1 + N[C]=O", "bond_dissociation_enthalpy_kj_per_mol": 419.8}
{"bond": "C-N", "radicals_formed": "CNC(=[N])c1cncs1 + NC(=O)c1c[c]ccc1", "bond_dissociation_enthalpy_kj_per_mol": 410.4}
{"bond": "C-N", "radicals_formed": "CNC(=Nc1cccc([C]=O)c1)c1cncs1 + amino radical, [NH2]", "bond_dissociation_enthalpy_kj_per_mol": 409.6}
{"bond": "C-H", "radicals_formed": "[CH2]NC(=Nc1cccc(C(N)=O)c1)c1cncs1 + hydrogen atom, [H]", "bond_dissociation_enthalpy_kj_per_mol": 389.9}
{"bond": "N-H", "radicals_formed": "C[N]C(=Nc1cccc(C(N)=O)c1)c1cncs1 + hydrogen atom, [H]", "bond_dissociation_enthalpy_kj_per_mol": 387.6}
{"bond": "C-N", "radicals_formed": "C[NH] + NC(=O)c1cccc(N=[C]c2cncs2)c1", "bond_dissociation_enthalpy_kj_per_mol": 386.9}
{"bond": "C-N", "radicals_formed": "methyl radical, [CH3] + [NH]C(=Nc1cccc(C(N)=O)c1)c1cncs1", "bond_dissociation_enthalpy_kj_per_mol": 318.5}